# Geometry and vibrations of NC(=O)CC(=O)OCBr, C4H6BrNO3 (calculated, gas phase, Å, at the energy minimum)

15
NC(=O)CC(=O)OCBr C4H6BrNO3
N -0.9270 1.2247 2.0295
C -1.5329 1.3283 0.8286
O -2.6257 1.8330 0.6627
C -0.7499 0.8387 -0.3834
C 0.2737 -0.2416 -0.1857
O 0.8913 -0.4861 0.8174
O 0.4506 -0.9266 -1.3412
C 1.4582 -1.9047 -1.3206
Br 3.2048 -1.1235 -1.6331
H -1.4484 1.5165 2.8357
H -0.0835 0.6860 2.1258
H -0.2146 1.7004 -0.7908
H -1.4671 0.5342 -1.1394
H 1.5094 -2.4035 -0.3611
H 1.2613 -2.5755 -2.1445

Harmonic vibrations (cm^-1): 22, 39, 70, 77, 204, 277, 334, 388, 411, 428, 495, 584, 605, 664, 712, 736, 891, 898, 964, 984, 1064, 1128, 1181, 1225, 1290, 1328, 1377, 1393, 1445, 1480, 1624, 1770, 1804, 3058, 3134, 3150, 3224, 3571, 3719
Zero-point energy: 68.3 kcal/mol
Entropy at 298.15 K (vibrations below 60 cm^-1 counted as 60): 420.4 J/(mol K)
Rotational constants (GHz): 3.772, 0.400, 0.386